Tautomers, computed (gas phase, 298.15 K, ±1.5 kJ/mol)

{"tautomer_a": "N=C(O)C(N)(O)COC(F)(F)F", "tautomer_b": "NC(=O)C(N)(O)COC(F)(F)F", "delta_h_a_to_b_kj_per_mol": -53, "delta_g_a_to_b_kj_per_mol": -55, "b_at_equilibrium": ">99"}
{"tautomer_a": "NC=C(O)NCCO", "tautomer_b": "NCC(=O)NCCO", "delta_h_a_to_b_kj_per_mol": -102, "delta_g_a_to_b_kj_per_mol": -102, "b_at_equilibrium": ">99"}
{"tautomer_a": "NCC(O)=NCCO", "tautomer_b": "NCC(=O)NCCO", "delta_h_a_to_b_kj_per_mol": -56, "delta_g_a_to_b_kj_per_mol": -55, "b_at_equilibrium": ">99"}
{"tautomer_a": "N=CC(O)NCCO", "tautomer_b": "NCC(=O)NCCO", "delta_h_a_to_b_kj_per_mol": -105, "delta_g_a_to_b_kj_per_mol": -104, "b_at_equilibrium": ">99"}